Calculated tautomeric equilibria (gas phase, 298.15 K, machine-learned potential, ±0.5 kcal/mol)

tautomer A: tautomer B; ΔH (A to B) (kcal/mol); ΔG (A to B) (kcal/mol); B at equilibrium (%)
CS(=O)(=O)C1CC(N)OC1=O: CS(=O)(=O)C1=C(O)OC(N)C1; 16.0; 15.7; <1
CC(C)C1CC(=O)N(Br)C1: CC(C)C1C=C(O)N(Br)C1; 22.0; 22.0; <1